Geometry of CO/C=C/[C@H]1C[C@@H]1c1cccs1, C10H12OS, computed (isolated molecules, Å, at the energy minimum):

24
CO/C=C/[C@H]1C[C@@H]1c1cccs1
C 2.747 -1.987 2.890
O 1.759 -1.152 3.462
C 0.807 -0.700 2.612
C 0.700 -0.941 1.302
C -0.389 -0.372 0.475
C -1.059 0.924 0.823
C -0.138 0.868 -0.364
C -0.687 0.956 -1.731
C -1.900 1.428 -2.151
C -2.087 1.321 -3.558
C -1.008 0.772 -4.187
S 0.231 0.375 -3.072
H 3.423 -2.255 3.695
H 2.298 -2.888 2.469
H 3.295 -1.460 2.107
H 0.092 -0.083 3.137
H 1.414 -1.576 0.795
H -1.028 -1.096 -0.017
H -2.118 1.002 0.634
H -0.709 1.470 1.686
H 0.837 1.315 -0.218
H -2.630 1.849 -1.475
H -2.976 1.644 -4.077
H -0.873 0.586 -5.238

Rotational constants (GHz): 2.399, 0.324, 0.293